Bonds broken and formed (calculated, gas phase, 298.15 K, bond dissociation enthalpies in kJ/mol, ±2 kJ/mol)

C#Cc1cc(SC)on1 + hydrogen bromide (Br) → bromoacetylene (C#CBr) + CSc1ccno1; broken C-C in C#Cc1cc(SC)on1 590.6, Br-H in hydrogen bromide (Br) 364.7; formed C-Br in bromoacetylene (C#CBr) 398.6, C-H in CSc1ccno1 487.2; ΔH 955.3 - 885.8 = 69.5 kJ/mol

CP(C)(=O)CC(F)(F)F + chlorine (ClCl) → hydrogen chloride (Cl) + CP(=O)(CCl)CC(F)(F)F; broken H-C in CP(C)(=O)CC(F)(F)F 431.5, Cl-Cl in chlorine (ClCl) 242.0; formed H-Cl in hydrogen chloride (Cl) 431.1, C-Cl in CP(=O)(CCl)CC(F)(F)F 339.5; ΔH 673.5 - 770.6 = -97.1 kJ/mol